Vibrations, calculated (gas phase, harmonic):

**N#CCCC(=S)OCC(=O)O, C6H7NO3S**

Harmonic vibrations (cm^-1): 36, 39, 54, 62, 93, 140, 201, 304, 312, 336, 378, 414, 500, 513, 591, 630, 650, 681, 772, 782, 882, 956, 993, 1032, 1040, 1109, 1164, 1185, 1246, 1268, 1297, 1310, 1329, 1365, 1389, 1441, 1468, 1477, 1494, 1838, 2299, 3072, 3081, 3088, 3123, 3150, 3156, 3772
Zero-point energy: 344.0 kJ/mol
Entropy at 298.15 K (vibrations below 60 cm^-1 counted as 60): 455.8 J/(mol K)
Rotational constants (GHz): 1.655, 0.509, 0.445

**N#CCCC(=S)OCC(F)(F)F, C6H6F3NOS**

Harmonic vibrations (cm^-1): 20, 40, 57, 77, 104, 178, 205, 214, 239, 312, 362, 367, 447, 500, 536, 543, 573, 594, 660, 756, 832, 877, 924, 982, 998, 1039, 1099, 1200, 1207, 1212, 1234, 1260, 1296, 1317, 1340, 1376, 1398, 1450, 1467, 1470, 1493, 2302, 3054, 3076, 3083, 3105, 3128, 3144
Zero-point energy: 317.9 kJ/mol
Entropy at 298.15 K (vibrations below 60 cm^-1 counted as 60): 465.9 J/(mol K)
Rotational constants (GHz): 1.666, 0.354, 0.340